Computed vibrations of NS(=O)(=O)C(=O)C1(NCc2n[nH]c([N+](=O)[O-])n2)CC1, C7H10N6O5S (gas phase, harmonic)

Harmonic vibrations (cm^-1): 22, 33, 44, 62, 80, 85, 118, 154, 169, 177, 209, 225, 241, 266, 299, 316, 352, 359, 381, 416, 428, 447, 508, 537, 550, 558, 598, 606, 658, 682, 699, 718, 733, 776, 793, 819, 843, 867, 891, 933, 983, 1002, 1004, 1016, 1046, 1066, 1076, 1093, 1106, 1108, 1170, 1201, 1209, 1237, 1286, 1311, 1328, 1367, 1377, 1401, 1404, 1462, 1470, 1505, 1507, 1518, 1543, 1567, 1600, 1618, 1754, 3048, 3111, 3160, 3160, 3256, 3265, 3532, 3532, 3642, 3653
Zero-point energy: 546 kJ/mol
Entropy at 298.15 K (vibrations below 60 cm^-1 counted as 60): 567.3 J/(mol K)
Rotational constants (GHz): 0.581, 0.258, 0.227